## Calculated reaction thermochemistry (gas phase, 298.15 K, machine-learned potential, ±0.03 eV)

| reaction | heat of reaction (eV) |
| --- | --- |
| C#C (acetylene) + COC(=O)c1cc(C)[nH]n1 -> C#Cc1cc(C(=O)OC)n[nH]1 + C (methane) | -0.259 |
| C#Cc1[nH]nc(C(=O)OC)c1Cl + Cl (hydrogen chloride) -> C#Cc1cc(C(=O)OC)n[nH]1 + ClCl (chlorine) | 1.011 |
| C#Cc1cc(C(=O)O)n[nH]1 + CO (methanol) -> C#Cc1cc(C(=O)OC)n[nH]1 + O (water) | -0.195 |
| C#Cc1cc(C(C)C)[nH]n1 + CC (ethane) -> C#Cc1cc(C(C)(C)C)[nH]n1 + C (methane) | -0.225 |
| C#Cc1n[nH]c(C(C)(C)C)c1[N+](=O)[O-] + O (water) -> C#Cc1cc(C(C)(C)C)[nH]n1 + O[N+](=O)[O-] (nitric acid) | 1.060 |
| C#Cc1n[nH]c(C(C)(C)C)c1Cl + Cl (hydrogen chloride) -> C#Cc1cc(C(C)(C)C)[nH]n1 + ClCl (chlorine) | 1.131 |
| C#Cc1cc(C(C)(C)CCl)[nH]n1 + Cl (hydrogen chloride) -> C#Cc1cc(C(C)(C)C)[nH]n1 + ClCl (chlorine) | 1.243 |
| C#Cc1cc(C(C)=NC)n[nH]1 + O (water) -> C#Cc1cc(C(C)=O)n[nH]1 + CN (methylamine) | 0.054 |
| C#Cc1[nH]nc(C(C)=O)c1Cl + Cl (hydrogen chloride) -> C#Cc1cc(C(C)=O)n[nH]1 + ClCl (chlorine) | 1.010 |
| C#Cc1cc(C(C)(O)OC)n[nH]1 -> C#Cc1cc(C(C)=O)n[nH]1 + CO (methanol) | 0.302 |
| C#Cc1[nH]nc(C(C)=O)c1[N+](=O)[O-] + O (water) -> C#Cc1cc(C(C)=O)n[nH]1 + O[N+](=O)[O-] (nitric acid) | 0.815 |
| C#Cc1n[nH]c(C(N)=O)c1[N+](=O)[O-] + O (water) -> C#Cc1cc(C(N)=O)[nH]n1 + O[N+](=O)[O-] (nitric acid) | 1.122 |
| C#Cc1cc(C)[nH]n1 + NC=O (formamide) -> C#Cc1cc(C(N)=O)[nH]n1 + C (methane) | -0.385 |
| C#C (acetylene) + Cc1cc(C(N)=O)[nH]n1 -> C#Cc1cc(C(N)=O)[nH]n1 + C (methane) | -0.228 |
| C#Cc1n[nH]c(C(N)=O)c1Cl + Cl (hydrogen chloride) -> C#Cc1cc(C(N)=O)[nH]n1 + ClCl (chlorine) | 1.163 |